## Bonds broken and formed, computed (isolated molecules, 298.15 K, bond dissociation enthalpies in kJ/mol, ±2 kJ/mol)

CC=NCC(=O)O + hydrogen, [H][H] -> water, O + CC=NCC=O
Broken: O-C in CC=NCC(=O)O 460.9, H-H in hydrogen, [H][H] 435.4
Formed: O-H in water, O 496.4, C-H in CC=NCC=O 376.9
ΔH = 896.3 - 873.3 = 23.0 kJ/mol

CN(C)c1ccc(C(=O)O)o1 + hydrogen chloride, Cl -> CN(C)c1ccc(Cl)o1 + formic acid, O=CO
Broken: C-C in CN(C)c1ccc(C(=O)O)o1 483.8, Cl-H in hydrogen chloride, Cl 431.1
Formed: C-Cl in CN(C)c1ccc(Cl)o1 424.6, C-H in formic acid, O=CO 411.6
ΔH = 914.9 - 836.2 = 78.7 kJ/mol